**Conformers of CP(C)[C@@H]1[C@@H]2[C@H](C3CCC3)[C@@H]21, calculated (isolated molecules, atoms numbered as in the SMILES, hydrogens last, ±0.4 kJ/mol)**

| conformer | shape | relative energy (kJ/mol) |
| --- | --- | --- |
| 1 | C1-P2-C4-C5 167°; C5-C6-C7-C8 -169° | 0.00 |
| 2 | C1-P2-C4-C5 170°; C5-C6-C7-C8 49° | 7.45 |